Computed proton affinities (gas phase, 298.15 K, ±3 kJ/mol)

NCc1csc(OCCNS(=O)(=O)c2ccccn2)n1:

{"ion_formed": "[NH3+]Cc1csc(OCCNS(=O)(=O)c2ccccn2)n1", "atom": "N", "proton_affinity_kj_per_mol": 992.5}
{"ion_formed": "NCc1csc(OCCNS(=O)(=O)c2cccc[nH+]2)n1", "atom": "N", "proton_affinity_kj_per_mol": 987.6}
{"ion_formed": "NCc1csc(OCCNS(=O)(=O)c2ccccn2)[nH+]1", "atom": "N", "proton_affinity_kj_per_mol": 985.2}

CCOc1cccc2c1CC(N(C)C)C(NO)C2:

{"ion_formed": "CCOc1cccc2c1CC([NH+](C)C)C(NO)C2", "atom": "N", "proton_affinity_kj_per_mol": 1009.8}
{"ion_formed": "CCOc1cccc2c1CC(N(C)C)C([NH2+]O)C2", "atom": "N", "proton_affinity_kj_per_mol": 972.3}
{"ion_formed": "CC[OH+]c1cccc2c1CC(N(C)C)C(NO)C2", "atom": "O", "proton_affinity_kj_per_mol": 827.0}